**Geometry (computed, isolated molecules, Å, at the energy minimum)**

38
C14H21NOSi
H -1.3732 -0.5368 1.3944
Si 2.4330 -1.5264 -0.8428
H 3.2281 -2.8448 1.1020
C -3.4650 -0.8042 1.0223
C 3.5556 -1.9360 0.5959
H 3.5593 -1.1292 1.3305
C -0.7756 2.5783 -0.4890
H -1.3130 3.3959 3.2424
C -4.4567 0.0319 0.7294
H 3.0846 0.8566 -1.0236
H -5.4567 -0.1446 1.0969
H 2.4854 0.2542 -2.5667
C -1.4541 1.6796 0.3337
C -0.4815 4.0706 1.3844
H -3.6347 -1.6809 1.6354
H -4.2839 0.9064 0.1186
H 4.1220 -0.1482 -2.0363
H 2.0620 -3.8793 -1.5648
C -1.6529 1.9751 1.6799
C 2.4117 -2.9623 -2.0415
H 0.2269 4.4606 -0.6072
N -1.6616 -1.7752 -0.2050
O -1.9095 0.5420 -0.2673
H -0.6282 2.3186 -1.5275
C -0.3444 -1.9219 -0.6247
C 3.0947 -0.0010 -1.6987
H -0.2211 -2.7599 -1.3014
H -0.1047 4.9970 1.7925
H -2.2112 1.3030 2.3148
C -2.0536 -0.6294 0.5419
C -1.1560 3.1704 2.1969
H 3.4173 -3.1513 -2.4207
H 0.5473 -0.3313 0.4006
C -0.2990 3.7692 0.0363
H 4.5838 -2.0862 0.2619
H 1.7687 -2.7588 -2.8991
C 0.7154 -1.1870 -0.2488
H -2.3594 -2.1146 -0.8455
SMILES: C=C[C@@H](N/C=C/[Si](C)(C)C)Oc1ccccc1

38
C14H21NOSi
H -0.4764 0.7607 -1.5637
H 1.4447 0.5516 5.4349
H 0.5299 -3.3496 -2.2444
H 2.2433 1.5954 3.3827
C -3.0006 1.8412 -0.2831
H 1.1116 1.4835 -1.9117
H 2.6070 -0.9702 -3.9273
H 3.5328 -0.3188 -2.5715
C -2.9011 -0.5598 -0.3651
H 0.8223 1.1282 0.1609
H -1.6029 -1.4836 1.0960
H -3.2012 -1.4965 -0.8139
H -0.1257 -2.2658 -3.4720
C -3.3918 0.6412 -0.8674
N 1.1957 0.7997 1.0376
C -2.0138 -0.5640 0.7052
C 0.4597 1.2807 2.1724
H 0.1832 0.7245 -3.1920
H -3.3847 2.7782 -0.6613
C 0.0986 -2.3608 -2.4081
C -1.6307 0.6394 1.2863
C 2.8287 -1.0978 -2.8662
C 1.2542 1.1590 3.4378
Si 1.2669 -1.0151 -1.8408
H 1.8219 -0.9127 2.0110
O -0.7836 0.5931 2.3677
H -4.0741 0.6425 -1.7050
C 0.4477 0.6455 -2.1352
H -0.1674 0.1494 4.6103
H -1.8413 2.7772 1.2685
H -0.8422 -2.3104 -1.8582
C 1.6813 -1.3305 -0.0593
H 0.2534 2.3366 1.9786
H 3.3277 -2.0601 -2.7427
C -2.1252 1.8462 0.7979
H 2.0602 -2.3254 0.1611
C 1.5743 -0.5404 1.0233
C 0.8176 0.5875 4.5563
SMILES: C=C[C@@H](N/C=C\[Si](C)(C)C)Oc1ccccc1

40
C15H23NSi
Si -1.1395 1.1312 -3.1702
N -0.9981 -1.5924 -0.0543
C 2.1423 2.0554 4.3601
H -2.9209 2.5825 -2.2371
H 1.3977 2.3365 5.1025
H -0.4326 1.6057 3.6071
H -0.2810 -5.2558 2.1276
C 1.6146 0.9896 3.4415
C 2.4742 0.0748 2.8362
C 0.2539 0.9065 3.1464
H 0.1540 -0.0426 -4.9333
H 2.4066 2.9533 3.8002
H -1.2914 -0.1008 2.0444
H -1.1794 -2.9841 2.3003
H -3.5234 1.6589 -3.6111
C -2.6644 2.2145 -3.2312
C 0.6307 -0.9672 1.6703
H 3.0355 1.7166 4.8819
C -0.2351 -0.0570 2.2730
C -0.7424 0.5783 -4.9130
H -1.5616 -0.0069 -5.3343
H -2.2270 -1.0517 -2.3558
C 0.0962 -4.4566 1.5065
C -1.4467 -0.3378 -2.0931
H -2.5122 3.0768 -3.8829
H 2.6739 -1.5928 1.5015
C 1.9892 -0.8900 1.9602
H 0.0216 0.1098 -0.6357
H -0.5759 1.4349 -5.5687
H 1.2091 1.5238 -2.4476
C -0.7649 -0.5655 -0.9558
C 0.2948 2.1179 -2.4869
H 3.5345 0.1178 3.0507
H 0.8883 -4.6972 0.8094
H 0.4898 2.9837 -3.1221
C 0.1082 -2.0685 0.7693
H -1.5622 -2.3410 -0.4264
H 0.0880 2.4862 -1.4810
C -0.3867 -3.2196 1.5985
H 0.9425 -2.4272 0.1526
SMILES: C=C[C@@H](N/C=C/[Si](C)(C)C)c1ccc(C)cc1

30
C13H13N3O
N -4.2578 3.8599 -4.2430
C -3.5730 3.2244 -3.5576
H 4.2004 -3.8355 1.9349
N 0.3839 -1.8359 1.1370
C -0.5876 2.0256 -1.6947
H 0.4461 2.3079 -1.5466
C -0.4384 -1.1113 0.2864
C -2.7282 2.4359 -2.7112
C 1.7720 -1.4322 1.2854
H 0.1749 -0.6261 3.1040
H 2.2269 -1.1854 0.3217
H -1.3791 -1.6034 0.0774
C -3.2396 1.3035 -2.0706
H 4.0600 -2.6945 0.4864
C -1.0779 0.8807 -1.0543
C 2.5459 -2.5374 1.9398
C -1.3953 2.7970 -2.5146
C 1.9052 -0.1628 2.1398
H 2.1606 -2.8913 2.8898
H 0.7953 0.5657 -0.0222
H -1.0008 3.6754 -3.0040
H -4.2754 1.0323 -2.2139
C 3.6585 -3.0534 1.4242
N 1.0039 -0.0607 3.1456
C -2.4248 0.5432 -1.2513
O 2.8023 0.6299 1.9408
H 0.9932 0.7922 3.6748
H -2.8505 -0.3150 -0.7510
C -0.1649 0.1047 -0.2178
H 0.2642 -2.8333 1.0646
SMILES: C=C[C@@H](N/C=C/c1ccc(C#N)cc1)C(N)=O

30
C13H13N3O
C 2.0569 2.2177 3.1897
N -3.0250 -2.0880 -5.6608
C 2.9890 -0.2871 0.8914
N 0.6091 -0.1251 0.9676
C 1.7941 0.2219 1.7083
H 2.0482 1.5861 4.0694
C -2.8080 -1.7047 -4.5891
H 4.2761 0.4527 2.3033
H 2.1581 3.2820 3.3424
C -1.7863 0.2645 0.6634
C -1.2083 -1.2664 -1.2575
C -3.3729 -0.2618 -2.6877
H -3.7510 0.9470 -0.9704
C -2.0120 -0.2766 -0.6707
H 1.8105 -0.3017 2.6705
H -0.4000 -1.7167 -0.7004
C 1.9360 1.6978 1.9693
H 5.0107 -0.3600 0.9686
C -1.4660 -1.7339 -2.5374
H -0.8386 -2.4977 -2.9736
C -2.5436 -1.2282 -3.2643
H -0.6412 0.7764 2.3346
H 0.7920 -0.3624 0.0049
H -4.2146 0.1219 -3.2458
N 4.1883 -0.1455 1.5029
H -2.6408 0.7193 1.1446
H 1.9213 2.3364 1.0930
C -3.1076 0.1972 -1.4111
C -0.6254 0.3233 1.3513
O 2.8509 -0.7883 -0.2065
SMILES: C=C[C@@H](N/C=C\c1ccc(C#N)cc1)C(N)=O

32
C13H14N2O2S
C -1.8903 -0.8578 1.8543
H 1.8417 -2.2975 0.7009
H 2.6106 2.0627 1.6976
O -2.3080 -3.4351 1.8830
S -1.2359 -2.4944 1.7250
C 1.7361 1.0940 -0.0076
H 0.1084 2.7445 -2.5078
C -1.8244 -2.7013 -0.9298
H -1.0811 -0.1374 1.7671
O -0.0754 -2.5786 2.5644
H -0.0896 -3.5287 0.0160
H -0.2508 -0.6432 -0.5404
C -0.6495 -2.5884 -0.0076
C 2.0556 2.2091 0.7810
H -2.3365 -0.8054 2.8446
C 1.6626 3.4847 0.4159
H 0.8520 0.4852 -1.8753
H -1.2179 -1.3023 -2.3960
C 0.6389 2.5876 -1.5797
C 0.9403 3.6786 -0.7652
C 1.0376 1.3125 -1.2037
C -1.9699 -1.9981 -2.0512
N 0.2271 -1.5106 -0.3449
C 1.4531 -1.3777 0.2884
H -2.8463 -2.1288 -2.6678
C 2.1525 -0.2377 0.4330
H -2.6509 -0.7128 1.0911
N 0.1830 6.0611 -1.4481
H 1.9071 4.3337 1.0376
C 0.5229 4.9962 -1.1445
H -2.5805 -3.4088 -0.6180
H 3.0774 -0.3054 0.9875
SMILES: C=C[C@@H](N/C=C\c1ccc(C#N)cc1)S(C)(=O)=O